Effects of one substituent (computed, isolated molecules, 298.15 K, ±2 kJ/mol):

**Bond dissociation enthalpy**

substituent: molecule; product; bond dissociation enthalpy (kJ/mol)
carbamoyl: NC(=O)CCCCC1CC1; NC(=O)[CH]CCCC1CC1 + [H]; 394.4
dimethylphosphoryl: CP(C)(=O)CCCCC1CC1; CP(C)(=O)[CH]CCCC1CC1 + [H]; 410.5
methylsulfonyl: CS(=O)(=O)CCCCC1CC1; CS(=O)(=O)[CH]CCCC1CC1 + [H]; 417.7
fluoro: FCCCCC1CC1; F[CH]CCCC1CC1 + [H]; 415.4
hydroxymethyl: OCCCCCC1CC1; OC[CH]CCCC1CC1 + [H]; 414.7
phosphono: O=P(O)(O)CCCCC1CC1; O=P(O)(O)[CH]CCCC1CC1 + [H]; 417.2
tert-butyl: CC(C)(C)CCCCC1CC1; CC(C)(C)[CH]CCCC1CC1 + [H]; 414.8
methylthio: CSCCCCC1CC1; CS[CH]CCCC1CC1 + [H]; 389.2
methyl: CCCCCC1CC1; C[CH]CCCC1CC1 + [H]; 412.8
cyclopropyl: C(CCC1CC1)CC1CC1; [CH](CCCC1CC1)C1CC1 + [H]; 405.2
amino: NCCCCC1CC1; N[CH]CCCC1CC1 + [H]; 385.9
mercapto: SCCCCC1CC1; S[CH]CCCC1CC1 + [H]; 393.4
isopropyl: CC(C)CCCCC1CC1; CC(C)[CH]CCCC1CC1 + [H]; 414.8
hydroxy: OCCCCC1CC1; O[CH]CCCC1CC1 + [H]; 398.4
cyano: N#CCCCCC1CC1; N#C[CH]CCCC1CC1 + [H]; 389.6
carboxy: O=C(O)CCCCC1CC1; O=C(O)[CH]CCCC1CC1 + [H]; 393.1
bromo: BrCCCCC1CC1; Br[CH]CCCC1CC1 + [H]; 411.9
aminomethyl: NCCCCCC1CC1; NC[CH]CCCC1CC1 + [H]; 415.5
nitro: O=[N+]([O-])CCCCC1CC1; O=[N+]([O-])[CH]CCCC1CC1 + [H]; 404.7
phenyl: c1ccc(CCCCC2CC2)cc1; [CH](CCCC1CC1)c1ccccc1 + [H]; 366.4

formyl: COC(=O)CNC(=O)OCC=O; COC(=O)C[NH] + O=[C]OCC=O; 432.8
cyclopropyl: COC(=O)CNC(=O)OCC1CC1; COC(=O)C[NH] + O=[C]OCC1CC1; 424.2
chloro: COC(=O)CNC(=O)OCCl; COC(=O)C[NH] + O=[C]OCCl; 432.3
vinyl: C=CCOC(=O)NCC(=O)OC; C=CCO[C]=O + COC(=O)C[NH]; 424.7
acetamido: COC(=O)CNC(=O)OCNC(C)=O; COC(=O)C[NH] + CC(=O)NCO[C]=O; 424.5
benzyl: COC(=O)CNC(=O)OCCc1ccccc1; COC(=O)C[NH] + O=[C]OCCc1ccccc1; 426.8
aminomethyl: COC(=O)CNC(=O)OCCN; COC(=O)C[NH] + NCCO[C]=O; 422.4
amino: COC(=O)CNC(=O)OCN; COC(=O)C[NH] + NCO[C]=O; 427.3
carboxy: COC(=O)CNC(=O)OCC(=O)O; COC(=O)C[NH] + O=[C]OCC(=O)O; 433.8
hydroxymethyl: COC(=O)CNC(=O)OCCO; COC(=O)C[NH] + O=[C]OCCO; 426.7
mercapto: COC(=O)CNC(=O)OCS; COC(=O)C[NH] + O=[C]OCS; 430.6
dimethylamino: COC(=O)CNC(=O)OCN(C)C; COC(=O)C[NH] + CN(C)CO[C]=O; 413.8
bromo: COC(=O)CNC(=O)OCBr; COC(=O)C[NH] + O=[C]OCBr; 430.3
phenyl: COC(=O)CNC(=O)OCc1ccccc1; COC(=O)C[NH] + O=[C]OCc1ccccc1; 424.7
fluoro: COC(=O)CNC(=O)OCF; COC(=O)C[NH] + O=[C]OCF; 430.3
methoxy: COCOC(=O)NCC(=O)OC; COCO[C]=O + COC(=O)C[NH]; 418.8
acetoxy: COC(=O)CNC(=O)OCOC(C)=O; COC(=O)C[NH] + CC(=O)OCO[C]=O; 429.2
isopropyl: COC(=O)CNC(=O)OCC(C)C; COC(=O)C[NH] + CC(C)CO[C]=O; 424.0
ethyl: CCCOC(=O)NCC(=O)OC; CCCO[C]=O + COC(=O)C[NH]; 422.6
methylsulfonyl: COC(=O)CNC(=O)OCS(C)(=O)=O; COC(=O)C[NH] + CS(=O)(=O)CO[C]=O; 441.7

**Deprotonation enthalpy**

substituent: molecule; product; deprotonation enthalpy (kJ/mol)
tert-butyl: CC(C)(C)COC(=O)C(N)O; CC(C)(C)COC(=O)C([NH-])O; 1566.0
ethynyl: C#CCOC(=O)C(N)O; C#CCOC(=O)C([NH-])O; 1560.3
hydroxymethyl: NC(O)C(=O)OCCO; [NH-]C(O)C(=O)OCCO; 1526.2
acetamido: CC(=O)NCOC(=O)C(N)O; CC(=O)NCOC(=O)C([NH-])O; 1555.5
phenyl: NC(O)C(=O)OCc1ccccc1; [NH-]C(O)C(=O)OCc1ccccc1; 1555.1
benzyl: NC(O)C(=O)OCCc1ccccc1; [NH-]C(O)C(=O)OCCc1ccccc1; 1569.0
H: COC(=O)C(N)O; COC(=O)C([NH-])O; 1573.4
bromo: NC(O)C(=O)OCBr; [NH-]C(O)C(=O)OCBr; 1546.1
carbamoyl: NC(=O)COC(=O)C(N)O; [NH-]C(O)C(=O)OCC(N)=O; 1506.5
hydroxy: NC(O)C(=O)OCO; [NH-]C(O)C(=O)OCO; 1552.7
isopropyl: CC(C)COC(=O)C(N)O; CC(C)COC(=O)C([NH-])O; 1570.3
aminomethyl: NCCOC(=O)C(N)O; [NH-]C(O)C(=O)OCCN; 1556.9
vinyl: C=CCOC(=O)C(N)O; C=CCOC(=O)C([NH-])O; 1568.0
chloro: NC(O)C(=O)OCCl; [NH-]C(O)C(=O)OCCl; 1546.2
cyano: N#CCOC(=O)C(N)O; N#CCOC(=O)C([NH-])O; 1536.0
methoxy: COCOC(=O)C(N)O; COCOC(=O)C([NH-])O; 1556.7
trifluoromethyl: NC(O)C(=O)OCC(F)(F)F; [NH-]C(O)C(=O)OCC(F)(F)F; 1543.1
formyl: NC(O)C(=O)OCC=O; [NH-]C(O)C(=O)OCC=O; 1541.9
methylsulfonyl: CS(=O)(=O)COC(=O)C(N)O; CS(=O)(=O)COC(=O)C([NH-])O; 1504.2
ethyl: CCCOC(=O)C(N)O; CCCOC(=O)C([NH-])O; 1571.8